Bonds broken and formed, calculated (isolated molecules, 298.15 K, bond dissociation enthalpies in kJ/mol, ±2 kJ/mol)

CCCOC(=O)c1cccc(C(=O)O)c1 + ClCl → O=C(O)c1cccc(C(=O)OCCCCl)c1 + Cl; broken C-H in CCCOC(=O)c1cccc(C(=O)O)c1 426.4, Cl-Cl in ClCl 242.0; formed C-Cl in O=C(O)c1cccc(C(=O)OCCCCl)c1 357.3, H-Cl in Cl 431.1; ΔH 668.4 - 788.4 = -120.0 kJ/mol

O=C(CBr)OCS + N → NCS + O=C(O)CBr; broken C-O in O=C(CBr)OCS 349.8, N-H in N 448.6; formed C-N in NCS 339.2, O-H in O=C(O)CBr 457.9; ΔH 798.4 - 797.1 = 1.3 kJ/mol